**Calculated reaction enthalpies from bond strengths (isolated molecules, 298.15 K, bond dissociation enthalpies in kJ/mol, ±2 kJ/mol)**

COCc1cncs1 + [H][H] (hydrogen) → C (methane) + OCc1cncs1: ΔH -91.8 kJ/mol
  broken: C-O in COCc1cncs1 356.5, H-H in [H][H] (hydrogen) 435.4
  formed: C-H in C (methane) 438.0, O-H in OCc1cncs1 445.7

O=C(COC(F)(F)F)OCCl + Cl (hydrogen chloride) → O=C(Cl)COC(F)(F)F + OCCl: ΔH 41.1 kJ/mol
  broken: C-O in O=C(COC(F)(F)F)OCCl 399.9, Cl-H in Cl (hydrogen chloride) 431.1
  formed: C-Cl in O=C(Cl)COC(F)(F)F 349.9, O-H in OCCl 440.0

O=Cc1nc([N+](=O)[O-])c[nH]1 + CCl (chloromethane) → Cc1nc([N+](=O)[O-])c[nH]1 + O=CCl: ΔH -25.0 kJ/mol
  broken: C-C in O=Cc1nc([N+](=O)[O-])c[nH]1 440.9, C-Cl in CCl (chloromethane) 349.7
  formed: C-C in Cc1nc([N+](=O)[O-])c[nH]1 468.5, C-Cl in O=CCl 347.1